A distorted molecule: calculated positions (Å) and forces (eV/Å, ±0.009); atoms in the order of the SMILES, hydrogens last

**N#CC[C@H](C(=O)O)C1CCC1**

Energy above the relaxed shape: 0.333 eV

atom x y z Fx Fy Fz
N1 -3.478 1.190 -0.891 -1.775 -0.563 -0.752
C2 -2.446 1.458 -0.490 0.576 0.475 0.460
C3 -1.172 1.831 0.047 0.507 0.269 -0.452
C4 -0.545 0.685 0.770 1.246 -1.208 1.413
C5 0.826 1.107 1.315 -0.567 1.018 -1.813
O6 1.555 1.877 0.716 -0.300 -0.517 0.633
O7 1.132 0.521 2.449 2.174 0.257 1.472
C8 -0.334 -0.532 -0.125 -0.859 -0.908 -1.328
C9 0.505 -1.781 0.250 0.171 -0.055 1.270
C10 0.896 -1.977 -1.236 -1.908 1.718 1.131
C11 0.526 -0.458 -1.404 -0.165 -0.448 -0.670
H12 -1.280 2.695 0.686 -0.029 0.235 0.096
H13 -0.540 2.092 -0.797 0.217 0.251 0.010
H14 -1.157 0.337 1.618 0.113 0.329 -0.193
H15 2.061 0.846 2.701 -1.840 -0.655 -0.525
H16 -1.348 -0.876 -0.464 0.715 0.221 0.439
H17 1.343 -1.480 0.916 -0.251 -0.249 -0.674
H18 -0.010 -2.599 0.762 -0.002 0.111 -0.123
H19 1.867 -2.287 -1.449 1.530 -0.431 -0.396
H20 0.161 -2.596 -1.723 -0.119 -0.243 -0.225
H21 1.388 0.159 -1.280 0.698 0.434 0.255
H22 0.042 -0.155 -2.329 -0.133 -0.040 -0.026